Deprotonation enthalpies, calculated (gas phase, 298.15 K, machine-learned potential, ±2 kJ/mol):

COC(=O)c1cc(S(C)(=O)=O)ccn1

ion formed: atom; deprotonation enthalpy (kJ/mol)
- [CH2-]S(=O)(=O)c1ccnc(C(=O)OC)c1: C; 1480

COc1ccc(CC(O)C2CO2)cc1

- COc1ccc(CC([O-])C2CO2)cc1: O; 1527

CC(C)(CB(O)O)c1ncnc2snnc12

- CC(C)(CB([O-])O)c1ncnc2snnc12: O; 1460